**Bond strengths, calculated (isolated molecules, 298.15 K, from a machine-learned potential, ±0.4 kcal/mol)**

N=C(CS)c1cccs1:

bond: radicals formed | bond dissociation enthalpy (kcal/mol)
C-H: N=C(CS)c1cc[c]s1 + hydrogen atom ([H]) | 115.7
C-H: N=C(CS)c1c[c]cs1 + hydrogen atom ([H]) | 115.1
C-H: N=C(CS)c1[c]ccs1 + hydrogen atom ([H]) | 115.1
C-C: N=[C]CS + [c]1cccs1 | 109.2
N-H: [N]=C(CS)c1cccs1 + hydrogen atom ([H]) | 92.5
S-H: N=C(C[S])c1cccs1 + hydrogen atom ([H]) | 87.5
C-H: N=C([CH]S)c1cccs1 + hydrogen atom ([H]) | 85.4
C-C: N=[C]c1cccs1 + [CH2]S | 80.5
C-S: [CH2]C(=N)c1cccs1 + sulfanyl radical ([SH]) | 65.0

N#CC(=O)CCl:

C-C: [C]#N + O=[C]CCl | 102.7
C-H: N#CC(=O)[CH]Cl + hydrogen atom ([H]) | 87.9
C-C: N#C[C]=O + [CH2]Cl | 80.6
C-Cl: [CH2]C(=O)C#N + chlorine atom ([Cl]) | 72.4

C=CCC(CCl)=NO:

C-H: [CH]=CCC(CCl)=NO + hydrogen atom ([H]) | 111.3
C-H: C=[C]CC(CCl)=NO + hydrogen atom ([H]) | 108.5
C-C: C=CC[C]=NO + [CH2]Cl | 94.8
C-C: vinyl radical ([CH]=C) + [CH2]C(CCl)=NO | 88.8
C-H: C=CCC([CH]Cl)=NO + hydrogen atom ([H]) | 87.0
O-H: C=CCC(CCl)=N[O] + hydrogen atom ([H]) | 85.1
C-C: allyl radical ([CH2]C=C) + ON=[C]CCl | 85.0
C-H: C=C[CH]C(CCl)=NO + hydrogen atom ([H]) | 79.6
C-Cl: [CH2]C(CC=C)=NO + chlorine atom ([Cl]) | 70.9
N-O: C=CCC(=[N])CCl + hydroxyl radical ([OH]) | 62.8

2-fluoropyridine (Fc1ccccn1):

C-F: fluorine atom ([F]) + [c]1ccccn1 | 126.4
C-H: Fc1[c]cccn1 + hydrogen atom ([H]) | 115.0
C-H: Fc1cc[c]cn1 + hydrogen atom ([H]) | 114.8
C-H: Fc1c[c]ccn1 + hydrogen atom ([H]) | 112.9
C-H: Fc1ccc[c]n1 + hydrogen atom ([H]) | 108.8